Computed conformers (isolated molecules, atoms numbered as in the SMILES, hydrogens last, ±0.4 kJ/mol)

**C#Cc1cncnc1NC(=O)N[C@@H]1C[C@H]2CC[C@@H](Br)[C@@H]21**

conformer: shape | ΔE (kJ/mol)
- 1: N7-C8-N9-C10 0°; C8-N9-C10-O11 -178°; N9-C10-N12-C13 -176°; C10-N12-C13-C14 -72°; hydrogen bond N12-H···N7 1.92 Å | 0.00
- 2: N7-C8-N9-C10 -1°; C8-N9-C10-O11 -180°; N9-C10-N12-C13 180°; C10-N12-C13-C14 173°; hydrogen bond N12-H···N7 1.94 Å | 2.79
- 3: N7-C8-N9-C10 0°; C8-N9-C10-O11 178°; N9-C10-N12-C13 177°; C10-N12-C13-C14 170°; hydrogen bond N12-H···N7 1.95 Å | 2.92
- 4: N7-C8-N9-C10 0°; C8-N9-C10-O11 178°; N9-C10-N12-C13 180°; C10-N12-C13-C14 -4°; hydrogen bond N12-H···N7 1.89 Å | 12.34

**C=C[C@@H](OC/C=C/C#CC)[Si](C)(C)C**

- 1: C1-C2-C3-O4 -14°; C2-C3-O4-C5 -80°; C3-O4-C5-C6 -74°; O4-C5-C6-C7 122°; C2-C3-Si11-C12 53° | 0.00
- 2: C1-C2-C3-O4 -15°; C2-C3-O4-C5 -78°; C3-O4-C5-C6 173°; O4-C5-C6-C7 -2°; C2-C3-Si11-C12 53° | 0.84
- 3: C1-C2-C3-O4 136°; C2-C3-O4-C5 -69°; C3-O4-C5-C6 -81°; O4-C5-C6-C7 -9°; C2-C3-Si11-C12 -180° | 2.49
- 4: C1-C2-C3-O4 138°; C2-C3-O4-C5 -68°; C3-O4-C5-C6 178°; O4-C5-C6-C7 -1°; C2-C3-Si11-C12 -179° | 2.98
- 5: C1-C2-C3-O4 -17°; C2-C3-O4-C5 -79°; C3-O4-C5-C6 172°; O4-C5-C6-C7 122°; C2-C3-Si11-C12 173° | 3.33